## Conformers, computed (isolated molecules, atoms numbered as in the SMILES, hydrogens last, ±0.4 kJ/mol)

### O=C(O)[C@H]1CC[C@H]2[C@H]1CCC[C@H]2C(F)(F)F

conformer	shape	energy above the lowest (kJ/mol)
1	O1-C2-O3-H17 -1°; O1-C2-C4-C5 -35°; C11-C12-C13-F14 -166°; C6 on C7 equatorial; C4 on C8 equatorial; C13 on C12 axial	0.00
2	O1-C2-O3-H17 0°; O1-C2-C4-C5 138°; C11-C12-C13-F14 72°; C6 on C7 equatorial; C4 on C8 equatorial; C13 on C12 axial	5.64
3	O1-C2-O3-H17 -1°; O1-C2-C4-C5 -32°; C11-C12-C13-F14 -171°	18.17
4	O1-C2-O3-H17 179°; O1-C2-C4-C5 -33°; C11-C12-C13-F14 72°; C6 on C7 equatorial; C4 on C8 equatorial; C13 on C12 axial	19.66

### O=C(O)[C@H]1CC[C@H]2[C@H]1CCC[C@@H]2C(F)(F)F

conformer	shape	energy above the lowest (kJ/mol)
1	O1-C2-O3-H17 -1°; O1-C2-C4-C5 -34°; C11-C12-C13-F14 -67°; C6 on C7 equatorial; C4 on C8 equatorial; C13 on C12 equatorial	0.00
2	O1-C2-O3-H17 0°; O1-C2-C4-C5 138°; C11-C12-C13-F14 -67°; C6 on C7 equatorial; C4 on C8 equatorial; C13 on C12 equatorial	4.33
3	O1-C2-O3-H17 180°; O1-C2-C4-C5 -32°; C11-C12-C13-F14 53°; C6 on C7 equatorial; C4 on C8 equatorial; C13 on C12 equatorial	20.72

### O=C(O)[C@H]1CC[C@H]2[C@@H]1CCC[C@@H]2C(F)(F)F

conformer	shape	energy above the lowest (kJ/mol)
1	O1-C2-O3-H17 -1°; O1-C2-C4-C5 -27°; C11-C12-C13-F14 53°; C6 on C7 equatorial; C4 on C8 axial; C13 on C12 equatorial	0.00
2	O1-C2-O3-H17 1°; O1-C2-C4-C5 -101°; C11-C12-C13-F14 -67°; C6 on C7 equatorial; C4 on C8 axial; C13 on C12 equatorial	0.54
3	O1-C2-O3-H17 0°; O1-C2-C4-C5 140°; C11-C12-C13-F14 172°; C6 on C7 equatorial; C4 on C8 axial; C13 on C12 equatorial	2.30
4	O1-C2-O3-H17 1°; O1-C2-C4-C5 -105°; C11-C12-C13-F14 179°	7.80

### CP(C)[C@H]1CC[C@H]2O[C@H](S)O[C@]21C(=O)O

conformer	shape	energy above the lowest (kJ/mol)
1	C1-P2-C4-C5 173°; O8-C9-S10-H29 65°; O11-C12-C13-O14 180°; C12-C13-O15-H30 1°; hydrogen bond O15-H···O11 1.96 Å	0.00
2	C1-P2-C4-C5 174°; O8-C9-S10-H29 176°; O11-C12-C13-O14 171°; C12-C13-O15-H30 0°; hydrogen bond O15-H···O11 1.99 Å	0.09
3	C1-P2-C4-C5 -32°; O8-C9-S10-H29 59°; O11-C12-C13-O14 -168°; C12-C13-O15-H30 -1°; hydrogen bond O15-H···O11 2.03 Å	0.99
4	C1-P2-C4-C5 175°; O8-C9-S10-H29 -154°; O11-C12-C13-O14 12°; C12-C13-O15-H30 -180°	3.34
5	C1-P2-C4-C5 179°; O8-C9-S10-H29 57°; O11-C12-C13-O14 7°; C12-C13-O15-H30 179°	4.39

### C#C[C@H]1C[C@H]1N

conformer	shape	energy above the lowest (kJ/mol)
1	C4-C5-N6-H12 150°	0.00
2	C4-C5-N6-H12 149°	2.33
3	C4-C5-N6-H12 60°	2.54

### O=C(O)N1CCC(S)CC1

conformer	shape	energy above the lowest (kJ/mol)
1	O1-C2-O3-H11 -1°; O1-C2-N4-C5 -8°; C6-C7-S8-H17 -62°	0.00
2	O1-C2-O3-H11 0°; O1-C2-N4-C5 0°; C6-C7-S8-H17 56°	1.64
3	O1-C2-O3-H11 1°; O1-C2-N4-C5 9°; C6-C7-S8-H17 55°	3.97
4	O1-C2-O3-H11 0°; O1-C2-N4-C5 177°; C6-C7-S8-H17 -66°	5.23
5	O1-C2-O3-H11 1°; O1-C2-N4-C5 3°; C6-C7-S8-H17 -173°	19.80